**Bond dissociation enthalpies (computed, gas phase, 298.15 K, ±0.6 kcal/mol)**

CN(C)C1CCC(c2ccccc2)C1

bond  radicals formed                                   bond dissociation enthalpy (kcal/mol)
C-N   methyl radical ([CH3]) + C[N]C1CCC(c2ccccc2)C1    78.2
C-N   C[N]C + [CH]1CCC(c2ccccc2)C1                      76.8
C-C   CN(C)C1C[CH]CC1 + phenyl radical ([c]1ccccc1)     99.2
C-H   [CH2]N(C)C1CCC(c2ccccc2)C1 + hydrogen atom ([H])  93.2
C-H   CN(C)[C]1CCC(c2ccccc2)C1 + hydrogen atom ([H])    90.0
C-H   CN(C)C1[CH]CC(c2ccccc2)C1 + hydrogen atom ([H])   97.7
C-H   CN(C)C1C[CH]C(c2ccccc2)C1 + hydrogen atom ([H])   96.2
C-H   CN(C)C1CC[C](c2ccccc2)C1 + hydrogen atom ([H])    83.0
C-H   CN(C)C1CCC(c2[c]cccc2)C1 + hydrogen atom ([H])    112.2
C-H   CN(C)C1CCC(c2c[c]ccc2)C1 + hydrogen atom ([H])    112.4
C-H   CN(C)C1CCC(c2cc[c]cc2)C1 + hydrogen atom ([H])    112.9
C-H   CN(C)C1[CH]C(c2ccccc2)CC1 + hydrogen atom ([H])   97.6

COc1ccc2cc(S(C)(=O)=O)oc2c1

bond  radicals formed                                        bond dissociation enthalpy (kcal/mol)
C-O   methyl radical ([CH3]) + CS(=O)(=O)c1cc2ccc([O])cc2o1  64.1
C-O   methoxy radical (C[O]) + CS(=O)(=O)c1cc2cc[c]cc2o1     102.6
C-S   COc1ccc2c[c]oc2c1 + C[S](=O)=O                         86.5
C-S   COc1ccc2cc([S](=O)=O)oc2c1 + methyl radical ([CH3])    73.2
C-H   [CH2]Oc1ccc2cc(S(C)(=O)=O)oc2c1 + hydrogen atom ([H])  98.1
C-H   COc1[c]cc2cc(S(C)(=O)=O)oc2c1 + hydrogen atom ([H])    114.0
C-H   COc1c[c]c2cc(S(C)(=O)=O)oc2c1 + hydrogen atom ([H])    114.0
C-H   COc1ccc2[c]c(S(C)(=O)=O)oc2c1 + hydrogen atom ([H])    121.7
C-H   [CH2]S(=O)(=O)c1cc2ccc(OC)cc2o1 + hydrogen atom ([H])  104.0
C-H   COc1[c]c2oc(S(C)(=O)=O)cc2cc1 + hydrogen atom ([H])    115.8

CCc1ccnc(C(N)=O)n1

bond  radicals formed                                 bond dissociation enthalpy (kcal/mol)
C-C   methyl radical ([CH3]) + [CH2]c1ccnc(C(N)=O)n1  80.5
C-C   ethyl radical ([CH2]C) + NC(=O)c1n[c]ccn1       99.8
C-C   CCc1ccn[c]n1 + N[C]=O                           96.3
C-N   CCc1ccnc([C]=O)n1 + amino radical ([NH2])       102.1
C-H   [CH2]Cc1ccnc(C(N)=O)n1 + hydrogen atom ([H])    102.1
C-H   C[CH]c1ccnc(C(N)=O)n1 + hydrogen atom ([H])     87.7
C-H   CCc1[c]cnc(C(N)=O)n1 + hydrogen atom ([H])      114.4
C-H   CCc1c[c]nc(C(N)=O)n1 + hydrogen atom ([H])      107.1
N-H   CCc1ccnc(C([NH])=O)n1 + hydrogen atom ([H])     115.3

CC(C)c1cncc(N(C)C)c1

bond  radicals formed                                 bond dissociation enthalpy (kcal/mol)
C-C   methyl radical ([CH3]) + C[CH]c1cncc(N(C)C)c1   76.7
C-C   isopropyl radical (C[CH]C) + CN(C)c1c[c]cnc1    100.9
C-N   CC(C)c1c[c]cnc1 + C[N]C                         94.4
C-N   C[N]c1cncc(C(C)C)c1 + methyl radical ([CH3])    69.9
C-H   [CH2]C(C)c1cncc(N(C)C)c1 + hydrogen atom ([H])  101.5
C-H   C[C](C)c1cncc(N(C)C)c1 + hydrogen atom ([H])    87.3
C-H   CC(C)c1[c]ncc(N(C)C)c1 + hydrogen atom ([H])    107.3
C-H   CC(C)c1cn[c]c(N(C)C)c1 + hydrogen atom ([H])    104.3
C-H   [CH2]N(C)c1cncc(C(C)C)c1 + hydrogen atom ([H])  90.1
C-H   CC(C)c1[c]c(N(C)C)cnc1 + hydrogen atom ([H])    110.2